Enthalpies of isomers, calculated (isolated molecules, 298.15 K)

**C14H15N7S (±0.3 kcal/mol)**

isomer	enthalpy above the lowest of these (kcal/mol)
N#C[C@H]1CC[C@H]2CS[C@H](/N=N/c3ncnc4[nH]cnc34)[C@H]2C1	0.0
N#C[C@H]1CC[C@H]2CS[C@H](/N=N\c3ncnc4[nH]cnc34)[C@@H]2C1	2.7
N#C[C@H]1CC[C@H]2CS[C@@H](/N=N/c3ncnc4[nH]cnc34)[C@@H]2C1	3.9

**C17H25N3O2 (±0.3 kcal/mol)**

isomer	enthalpy above the lowest of these (kcal/mol)
C#CN1C[C@H](CCO)CC[C@H]1NC(=O)[C@@H]1CCC[C@@H](C#N)C1	0.0
C#CN1C[C@H](CCO)CC[C@@H]1NC(=O)[C@@H]1CCC[C@H](C#N)C1	1.0
C#CN1C[C@H](CCO)CC[C@@H]1NC(=O)[C@H]1CCC[C@H](C#N)C1	3.1
C#CN1C[C@H](CCO)CC[C@H]1NC(=O)[C@H]1CCC[C@@H](C#N)C1	5.3

**C16H19N3O2 (±0.9 kcal/mol)**

isomer	enthalpy above the lowest of these (kcal/mol)
NC[C@H]1CCC[C@@H](OC(=O)c2nccc3cnccc23)C1	0.0
CC[C@H]1CC[C@@H]1C(=O)Nc1nnc(OC)c2ccccc12	29.7
CC(C)(C)C(=O)c1cccc2c(/C=N/O)ccc(NN)c12	58.1
CCO[C@H](C)c1ncc(C#Cc2ccn[nH]2)cc1COC	76.2